## Computed isomers (gas phase, 298.15 K)

### C5H8ClN (±0.014 eV)

{"isomer": "CC[C@@H](Cl)CC#N", "delta_h_relative_to_the_lowest_isomer_listed_ev": 0.000}
{"isomer": "CC#C[C@@H](Cl)CN", "delta_h_relative_to_the_lowest_isomer_listed_ev": 1.607}

### C13H11ClO2 (±0.011 eV)

{"isomer": "O=C(O)/C=C/C=C/C=C/c1ccc(Cl)cc1", "delta_h_relative_to_the_lowest_isomer_listed_ev": 0.000}
{"isomer": "O=C(O)/C=C/C=C/C=C\\c1ccc(Cl)cc1", "delta_h_relative_to_the_lowest_isomer_listed_ev": 0.110}
{"isomer": "O=C(O)/C=C/C=C\\C=C/c1ccc(Cl)cc1", "delta_h_relative_to_the_lowest_isomer_listed_ev": 0.181}
{"isomer": "O=C(O)/C=C/C=C\\C=C\\c1ccc(Cl)cc1", "delta_h_relative_to_the_lowest_isomer_listed_ev": 0.062}

### C7H7F3O (±0.009 eV)

{"isomer": "FC(F)(F)C1=C[C@@H]([C@@H]2CO2)C1", "delta_h_relative_to_the_lowest_isomer_listed_ev": 0.001}
{"isomer": "FC(F)(F)C1=C[C@@H]([C@H]2CO2)C1", "delta_h_relative_to_the_lowest_isomer_listed_ev": 0.000}

### C13H12F3NOS (±0.04 eV)

{"isomer": "FC(F)(F)Oc1c(S)cccc1C#C[C@@H]1CCNC1", "delta_h_relative_to_the_lowest_isomer_listed_ev": 1.609}
{"isomer": "Cc1c(C(F)(F)F)sc(N)c1COc1ccccc1", "delta_h_relative_to_the_lowest_isomer_listed_ev": 0.000}

### C13H16O3 (±0.011 eV)

{"isomer": "Cc1ccc([C@@H](O)CC(=O)C[C@H]2CO2)cc1", "delta_h_relative_to_the_lowest_isomer_listed_ev": 0.000}
{"isomer": "Cc1ccc([C@@H](O)CC(=O)C[C@@H]2CO2)cc1", "delta_h_relative_to_the_lowest_isomer_listed_ev": 0.002}

### C12H14N2O (±0.011 eV)

{"isomer": "C/N=C(/CCO)Cc1ccc(C#N)cc1", "delta_h_relative_to_the_lowest_isomer_listed_ev": 0.000}
{"isomer": "C/N=C(\\CCO)Cc1ccc(C#N)cc1", "delta_h_relative_to_the_lowest_isomer_listed_ev": 0.108}

### C11H19N3O4S (±0.013 eV)

{"isomer": "CC(C)(C)[C@@H]1CC[C@@](C)(NS(=O)(=O)c2nnco2)O1", "delta_h_relative_to_the_lowest_isomer_listed_ev": 0.000}
{"isomer": "CC(C)(C)[C@@H]1CC[C@](C)(NS(=O)(=O)c2nnco2)O1", "delta_h_relative_to_the_lowest_isomer_listed_ev": 0.052}

### C17H14S (±0.03 eV)

{"isomer": "c1ccc(Cc2ccc(-c3cccs3)cc2)cc1", "delta_h_relative_to_the_lowest_isomer_listed_ev": 0.367}
{"isomer": "CSc1cccc2ccc(-c3ccccc3)cc12", "delta_h_relative_to_the_lowest_isomer_listed_ev": 0.000}
{"isomer": "c1ccc(CSc2ccc3ccccc3c2)cc1", "delta_h_relative_to_the_lowest_isomer_listed_ev": 0.092}
{"isomer": "Cc1ccccc1Sc1cccc2ccccc12", "delta_h_relative_to_the_lowest_isomer_listed_ev": 0.002}
{"isomer": "c1ccc(Cc2cscc2-c2ccccc2)cc1", "delta_h_relative_to_the_lowest_isomer_listed_ev": 0.357}
{"isomer": "Cc1ccc(-c2cccc(-c3cccs3)c2)cc1", "delta_h_relative_to_the_lowest_isomer_listed_ev": 0.172}